## Conformers (computed, isolated molecules, atoms numbered as in the SMILES, hydrogens last, from a machine-learned potential, ±0.4 kJ/mol)

### CS[C@H]1CCC=C[C@H]1Br

conformer: shape, energy above the lowest (kJ/mol)
1: C1-S2-C3-C4 -177°, 0.00
2: C1-S2-C3-C4 78°, 0.44
3: C1-S2-C3-C4 -37°, 3.79
4: C1-S2-C3-C4 138°, 8.60
5: C1-S2-C3-C4 58°, 11.19

### Nc1ccc(/C=C/C=C/C2CC2)cc1

1: H15-N1-C2-C3 157°; C4-C5-C6-C7 -2°; C6-C7-C8-C9 179°; C8-C9-C10-C11 -91°, 0.00
2: H15-N1-C2-C3 157°; C4-C5-C6-C7 -11°; C6-C7-C8-C9 -32°; C8-C9-C10-C11 -90°, 12.93
3: H15-N1-C2-C3 26°; C4-C5-C6-C7 -173°; C6-C7-C8-C9 29°; C8-C9-C10-C11 -96°, 14.55

### Nc1ccc(/C=C/C=C\C2CC2)cc1

1: H15-N1-C2-C3 27°; C4-C5-C6-C7 3°; C6-C7-C8-C9 -178°; C8-C9-C10-C11 53°, 0.00
2: H15-N1-C2-C3 -157°; C4-C5-C6-C7 176°; C6-C7-C8-C9 178°; C8-C9-C10-C11 144°, 0.59
3: H15-N1-C2-C3 -28°; C4-C5-C6-C7 170°; C6-C7-C8-C9 -38°; C8-C9-C10-C11 -160°, 6.51
4: H15-N1-C2-C3 28°; C4-C5-C6-C7 -3°; C6-C7-C8-C9 -38°; C8-C9-C10-C11 132°, 6.69
5: H15-N1-C2-C3 -27°; C4-C5-C6-C7 178°; C6-C7-C8-C9 -21°; C8-C9-C10-C11 -131°, 13.72

### Nc1ccc(/C=C\C=C\C2CC2)cc1

1: H15-N1-C2-C3 -27°; C4-C5-C6-C7 -39°; C6-C7-C8-C9 175°; C8-C9-C10-C11 17°, 0.00
2: H15-N1-C2-C3 -28°; C4-C5-C6-C7 38°; C6-C7-C8-C9 -174°; C8-C9-C10-C11 -18°, 0.13
3: H15-N1-C2-C3 -156°; C4-C5-C6-C7 -38°; C6-C7-C8-C9 175°; C8-C9-C10-C11 -88°, 0.13
4: H15-N1-C2-C3 -27°; C4-C5-C6-C7 -41°; C6-C7-C8-C9 -38°; C8-C9-C10-C11 -143°, 10.55
5: H15-N1-C2-C3 -156°; C4-C5-C6-C7 -144°; C6-C7-C8-C9 44°; C8-C9-C10-C11 20°, 16.54